## Conformers (computed, isolated molecules, atoms numbered as in the SMILES, hydrogens last, ±0.004 eV)

### N#Cc1ccc(C#CCOc2ccccc2)cc1

conformer: shape | energy above the lowest (eV)
- 1: C8-C9-O10-C11 71°; C9-O10-C11-C12 180° | 0.000
- 2: C8-C9-O10-C11 -72°; C9-O10-C11-C12 -179° | 0.002
- 3: C8-C9-O10-C11 -72°; C9-O10-C11-C12 -180° | 0.004
- 4: C8-C9-O10-C11 -72°; C9-O10-C11-C12 -179° | 0.010
- 5: C8-C9-O10-C11 180°; C9-O10-C11-C12 -180° | 0.038

### N#Cc1ccc(C#CCc2ccccc2)cc1

conformer: shape; energy above the lowest (eV)
- 1: C8-C9-C10-C11 61°; 0.000
- 2: C8-C9-C10-C11 -90°; 0.003
- 3: C8-C9-C10-C11 -90°; 0.009
- 4: C8-C9-C10-C11 104°; 0.009

### N#Cc1ccc(CC#CC(=O)O)cc1

conformer: shape | energy above the lowest (eV)
- 1: C5-C6-C7-C8 -88°; C9-C10-O12-H19 -180° | 0.000
- 2: C5-C6-C7-C8 91°; C9-C10-O12-H19 -180° | 0.001
- 3: C5-C6-C7-C8 162°; C9-C10-O12-H19 1° | 0.104
- 4: C5-C6-C7-C8 42°; C9-C10-O12-H19 0° | 0.116
- 5: C5-C6-C7-C8 -93°; C9-C10-O12-H19 0° | 0.125

### N#Cc1ccc(CC#CC(N)=O)cc1

- 1: C5-C6-C7-C8 23°; C9-C10-N11-H19 -3° | 0.000
- 2: C5-C6-C7-C8 156°; C9-C10-N11-H19 -8° | 0.003
- 3: C5-C6-C7-C8 -85°; C9-C10-N11-H19 0° | 0.019